Conformers of CP(C)[C@@H]1CC[C@@H](C=O)C1=O (calculated, isolated molecules, atoms numbered as in the SMILES, hydrogens last, ±0.4 kJ/mol):

conformer	shape	energy above the lowest (kJ/mol)
1	C1-P2-C4-C5 -176°; C6-C7-C8-O9 -3°	0.00
2	C1-P2-C4-C5 -165°; C6-C7-C8-O9 -6°	3.54
3	C1-P2-C4-C5 -174°; C6-C7-C8-O9 -5°	4.69
4	C1-P2-C4-C5 61°; C6-C7-C8-O9 -6°	10.79
5	C1-P2-C4-C5 -60°; C6-C7-C8-O9 -1°	11.69